# Proton affinities of COc1ccc(PCCF)cc1, computed (isolated molecules, 298.15 K, ±0.5 kcal/mol)

ion formed: atom; proton affinity (kcal/mol)
COc1ccc([PH2+]CCF)cc1: P; 222.8
C[OH+]c1ccc(PCCF)cc1: O; 187.5